Electron affinities of radicals (calculated, gas phase, 298.15 K, ±1.8 kJ/mol)

radical: anion | electron affinity (kJ/mol)
CN=CCC[O]: CN=CCC[O-] | 203